# Enthalpies of homolysis of COC(=O)N1CCOC(c2ccccc2)C1 (computed, gas phase, 298.15 K, from a machine-learned potential, ±0.6 kcal/mol)

| bond | radicals formed | enthalpy of homolysis (kcal/mol) |
| --- | --- | --- |
| C-O | methyl radical ([CH3]) + [O]C(=O)N1CCOC(c2ccccc2)C1 | 85.6 |
| C-H | COC(=O)N1CCO[C](c2ccccc2)C1 + hydrogen atom ([H]) | 86.8 |
| C-H | COC(=O)N1[CH]COC(c2ccccc2)C1 + hydrogen atom ([H]) | 94.4 |
| C-H | COC(=O)N1[CH]C(c2ccccc2)OCC1 + hydrogen atom ([H]) | 94.8 |
| C-N | CO[C]=O + c1ccc(C2C[N]CCO2)cc1 | 96.6 |
| C-H | COC(=O)N1C[CH]OC(c2ccccc2)C1 + hydrogen atom ([H]) | 97.4 |
| C-O | methoxy radical (C[O]) + O=[C]N1CCOC(c2ccccc2)C1 | 98.2 |
| C-H | [CH2]OC(=O)N1CCOC(c2ccccc2)C1 + hydrogen atom ([H]) | 99.2 |
| C-C | COC(=O)N1C[CH]OCC1 + phenyl radical ([c]1ccccc1) | 101.6 |
| C-H | COC(=O)N1CCOC(c2[c]cccc2)C1 + hydrogen atom ([H]) | 112.4 |
| C-H | COC(=O)N1CCOC(c2c[c]ccc2)C1 + hydrogen atom ([H]) | 112.5 |
| C-H | COC(=O)N1CCOC(c2cc[c]cc2)C1 + hydrogen atom ([H]) | 112.8 |